Conformers of CNc1cnc2ncsc2n1 (calculated, isolated molecules, atoms numbered as in the SMILES, hydrogens last, ±0.1 kcal/mol):

conformer	shape	energy above the lowest (kcal/mol)
1	C1-N2-C3-C4 -171°	0.00
2	C1-N2-C3-C4 13°	0.73